Relaxed molecules: calculated positions (nm); atoms in no particular order

C1: at (-0.3370, -0.0674, -0.1211)
C2: at (-0.2948, -0.0108, 0.1473)
H3: at (-0.5095, -0.0172, 0.1663)
H4: at (0.3704, -0.0373, -0.1920)
H5: at (-0.2791, 0.0115, 0.2520)
H6: at (-0.0119, 0.1422, -0.0433)
H7: at (-0.3546, -0.0894, -0.2254)
C8: at (0.0435, 0.0930, 0.0365)
H9: at (0.0212, -0.2001, 0.2010)
C10: at (0.3040, 0.1733, -0.1661)
H11: at (0.0008, -0.2012, 0.0263)
C12: at (-0.4447, -0.0551, -0.0341)
C13: at (-0.2083, -0.0512, -0.0721)
H14: at (0.3502, 0.2708, -0.1628)
C15: at (0.2872, 0.0977, -0.0374)
H16: at (0.2265, 0.1621, -0.2405)
H17: at (0.2438, -0.1789, 0.0518)
H18: at (0.3244, 0.1466, 0.0518)
C19: at (0.1643, 0.0142, -0.0162)
H20: at (0.2232, -0.0573, 0.1781)
C21: at (0.3906, 0.0536, -0.1369)
H22: at (-0.0513, 0.0243, 0.2190)
H23: at (-0.1247, -0.0609, -0.1402)
C24: at (0.1795, -0.0980, 0.0864)
Cl25: at (-0.6058, -0.0759, -0.0945)
H26: at (0.1375, -0.0316, -0.1122)
C27: at (0.0353, -0.1410, 0.1107)
H28: at (0.4946, 0.0707, -0.1142)
C29: at (-0.0444, -0.0084, 0.1151)
C30: at (-0.1848, -0.0229, 0.0628)
H31: at (0.0785, 0.1713, 0.1040)
C32: at (-0.4248, -0.0267, 0.1001)

Bonds of each atom but hydrogen, with their lengths:
C1: H7 0.1080, C12 0.1390, C13 0.1387
C2: H5 0.1082, C30 0.1392, C32 0.1392
C8: H6 0.1089, C19 0.1536, C29 0.1555, H31 0.1091
C10: H14 0.1079, C15 0.1502, H16 0.1080, C21 0.1506
C12: C1 0.1390, Cl25 0.1733, C32 0.1386
C13: C1 0.1387, H23 0.1083, C30 0.1398
C15: C10 0.1502, H18 0.1083, C19 0.1501, C21 0.1501
C19: C8 0.1536, C15 0.1501, C24 0.1528, H26 0.1097
C21: H4 0.1082, C10 0.1506, C15 0.1501, H28 0.1078
C24: H17 0.1090, C19 0.1528, H20 0.1094, C27 0.1524
Cl25: C12 0.1733
C27: H9 0.1088, H11 0.1093, C24 0.1524, C29 0.1548
C29: C8 0.1555, H22 0.1091, C27 0.1548, C30 0.1505
C30: C2 0.1392, C13 0.1398, C29 0.1505
C32: C2 0.1392, H3 0.1079, C12 0.1386

Aromatic bonds: C1:C12, C1:C13, C2:C30, C2:C32, C12:C32, C13:C30

SMILES: Clc1ccc([C@H]2CC[C@H](C3CC3)C2)cc1

Atoms in the order of the SMILES: Cl25, C12, C1, C13, C30, C29, C27, C24, C19, C15, C10, C21, C8, C2, C32

---

O1: at (0.0167, -0.2170, 0.1408)
H2: at (-0.3333, 0.2373, 0.0522)
C3: at (0.0001, 0.0428, 0.0171)
S4: at (0.1451, -0.1673, 0.1008)
C5: at (-0.1452, 0.2329, -0.0488)
H6: at (-0.2658, 0.0746, 0.0357)
C7: at (-0.2756, 0.1715, -0.0120)
H8: at (0.0625, 0.2326, -0.0652)
H9: at (0.1229, -0.2712, -0.1095)
H10: at (-0.1511, 0.3323, -0.0912)
H11: at (0.2920, -0.2210, -0.0754)
O12: at (0.2522, -0.1578, 0.1954)
H13: at (0.2139, 0.0445, 0.0045)
H14: at (-0.0830, -0.0195, 0.0481)
H15: at (0.2231, -0.3636, 0.0064)
C16: at (-0.0245, 0.1758, -0.0349)
C17: at (0.1230, -0.0085, 0.0299)
Cl18: at (-0.3748, 0.1469, -0.1595)
C19: at (0.2015, -0.2653, -0.0347)

Bonds of each atom but hydrogen, with their lengths:
O1: S4 0.1434
C3: H14 0.1084, C16 0.1449, C17 0.1338
S4: O1 0.1434, O12 0.1432, C17 0.1753, C19 0.1765
C5: C7 0.1488, H10 0.1082, C16 0.1342
C7: H2 0.1085, C5 0.1488, H6 0.1084, Cl18 0.1794
O12: S4 0.1432
C16: C3 0.1449, C5 0.1342, H8 0.1082
C17: C3 0.1338, S4 0.1753, H13 0.1082
Cl18: C7 0.1794
C19: S4 0.1765, H9 0.1087, H11 0.1087, H15 0.1087

Double bonds: O1=S4, C3=C17, S4=O12, C5=C16

SMILES: CS(=O)(=O)/C=C/C=C\CCl

Atoms in the order of the SMILES: C19, S4, O1, O12, C17, C3, C16, C5, C7, Cl18

---

H1: at (-0.0907, 0.1175, -0.0964)
H2: at (0.3195, 0.0686, -0.0631)
C3: at (0.2272, 0.1097, -0.0251)
H4: at (0.0131, -0.0771, -0.1546)
H5: at (0.2309, 0.1945, 0.0413)
H6: at (-0.1587, -0.1801, 0.1309)
O7: at (0.1047, -0.0474, -0.1472)
H8: at (-0.0094, 0.2082, 0.0299)
O9: at (-0.1520, -0.1372, -0.0724)
H10: at (-0.1889, 0.0574, 0.1150)
C11: at (-0.0229, 0.1083, -0.0113)
C12: at (0.1095, 0.0579, -0.0606)
C13: at (-0.0883, 0.0199, 0.0958)
H14: at (0.0037, -0.1714, 0.0603)
H15: at (-0.0318, 0.0279, 0.1888)
C16: at (-0.0960, -0.1268, 0.0593)
H17: at (-0.1702, -0.2295, -0.0906)

Bonds of each atom but hydrogen, with their lengths:
C3: H2 0.1079, H5 0.1078, C12 0.1334
O7: H4 0.0966, C12 0.1364
O9: C16 0.1435, H17 0.0958
C11: H1 0.1092, H8 0.1089, C12 0.1500, C13 0.1535
C12: C3 0.1334, O7 0.1364, C11 0.1500
C13: H10 0.1091, C11 0.1535, H15 0.1091, C16 0.1514
C16: H6 0.1091, O9 0.1435, C13 0.1514, H14 0.1092

Double bond: C3=C12

SMILES: C=C(O)CCCO

Atoms in the order of the SMILES: C3, C12, O7, C11, C13, C16, O9